# Computed binding of pairs of molecules (isolated molecules, best geometry found, against the relaxed molecules far apart, machine-learned potential, ±0.1 kcal/mol)

pair                                                         interaction energy (kcal/mol)  closest contact
acetamide (CC(N)=O) with methylphosphine (CP)                -4.2                           O···H 2.48 Å
NC=S with fluorobenzene (Fc1ccccc1)                          -4.8                           H···C 2.54 Å
acetylene (C#C) with methylphosphine (CP)                    -2.0                           H···P 2.97 Å
N-methylacetamide (CNC(C)=O) with fluorobenzene (Fc1ccccc1)  -5.0                           O···H 2.63 Å

16
CC(N)=O and CP, interaction energy -4.2 kcal/mol
C -0.7787 -2.0305 0.3253
C 0.5965 -1.4181 0.2825
N 1.4070 -1.8566 -0.7180
O 0.9629 -0.5772 1.0833
H -1.0848 -2.1317 1.3616
H -1.4622 -1.3430 -0.1724
H -0.8246 -2.9971 -0.1717
H 1.0491 -2.4275 -1.4584
H 2.2716 -1.3674 -0.8616
C -0.4698 2.3894 0.7615
P -0.4334 1.6515 -0.9276
H -0.0378 1.6611 1.4442
H 0.0772 3.3252 0.8298
H -1.5064 2.5595 1.0472
H -0.7235 2.8186 -1.6707
H 0.9569 1.7436 -1.1549

18
NC=S and Fc1ccccc1, interaction energy -4.8 kcal/mol
N 2.0198 0.2403 -0.2659
C 2.5233 1.4575 -0.0452
S 1.8073 2.8782 -0.4320
H 2.4992 -0.5810 0.0534
H 1.0952 0.1438 -0.6570
H 3.5006 1.4341 0.4316
F -0.7053 -1.0440 2.6614
C -0.9193 -0.7530 1.3679
C -1.1749 0.5589 1.0130
C -1.3869 0.8509 -0.3304
C -1.3417 -0.1601 -1.2866
C -1.0808 -1.4719 -0.8987
C -0.8649 -1.7800 0.4414
H -1.1888 1.3276 1.7707
H -1.5663 1.8725 -0.6289
H -1.5041 0.0744 -2.3282
H -1.0461 -2.2594 -1.6381
H -0.6662 -2.7888 0.7717

11
C#C and CP, interaction energy -2.0 kcal/mol
C -2.3008 -0.1334 0.2734
C -2.8565 0.6608 0.9868
H -1.7947 -0.8294 -0.3525
H -3.3531 1.3584 1.6144
C 1.2752 0.5139 -0.1176
P 1.1197 -1.1874 -0.8161
H 0.6491 0.5833 0.7698
H 2.2963 0.7815 0.1374
H 0.8891 1.2247 -0.8459
H 2.1522 -1.1067 -1.7752
H 1.9234 -1.8659 0.1254